# Isomers of C5H12N2O2, computed (gas phase, 298.15 K, machine-learned potential, ±0.8 kJ/mol)

isomer	relative enthalpy (kJ/mol)
NCC[C@@](N)(O)[C@@H]1CO1	0
NCC[C@@](N)(O)[C@H]1CO1	1